Calculated effects of one substituent (gas phase, 298.15 K, ±0.02 eV)

Bond dissociation enthalpy

substituent: molecule; product; bond dissociation enthalpy (eV)
aminomethyl: NCCCCCCc1ccccc1; [CH2]CCCN + [CH2]Cc1ccccc1; 3.875
dimethylamino: CN(C)CCCCCc1ccccc1; [CH2]CCN(C)C + [CH2]Cc1ccccc1; 3.881
ethyl: CCCCCCCc1ccccc1; [CH2]CCCC + [CH2]Cc1ccccc1; 3.881
methylthio: CSCCCCCc1ccccc1; [CH2]CCSC + [CH2]Cc1ccccc1; 3.884
tert-butyl: CC(C)(C)CCCCCc1ccccc1; [CH2]CCC(C)(C)C + [CH2]Cc1ccccc1; 3.885
vinyl: C=CCCCCCc1ccccc1; [CH2]CCC=C + [CH2]Cc1ccccc1; 3.888
acetyl: CC(=O)CCCCCc1ccccc1; [CH2]CCC(C)=O + [CH2]Cc1ccccc1; 3.891
cyclopropyl: c1ccc(CCCCCC2CC2)cc1; [CH2]Cc1ccccc1 + [CH2]CCC1CC1; 3.892
methoxy: COCCCCCc1ccccc1; [CH2]CCOC + [CH2]Cc1ccccc1; 3.895
fluoro: FCCCCCc1ccccc1; [CH2]CCF + [CH2]Cc1ccccc1; 3.896
formyl: O=CCCCCCc1ccccc1; [CH2]CCC=O + [CH2]Cc1ccccc1; 3.896
trifluoromethyl: FC(F)(F)CCCCCc1ccccc1; [CH2]CCC(F)(F)F + [CH2]Cc1ccccc1; 3.905
bromo: BrCCCCCc1ccccc1; [CH2]CCBr + [CH2]Cc1ccccc1; 3.905
carboxy: O=C(O)CCCCCc1ccccc1; [CH2]CCC(=O)O + [CH2]Cc1ccccc1; 3.907
acetamido: CC(=O)NCCCCCc1ccccc1; [CH2]CCNC(C)=O + [CH2]Cc1ccccc1; 3.914
methylsulfonyl: CS(=O)(=O)CCCCCc1ccccc1; [CH2]CCS(C)(=O)=O + [CH2]Cc1ccccc1; 3.919
nitro: O=[N+]([O-])CCCCCc1ccccc1; [CH2]CC[N+](=O)[O-] + [CH2]Cc1ccccc1; 3.927
methoxycarbonyl: COC(=O)CCCCCc1ccccc1; [CH2]CCC(=O)OC + [CH2]Cc1ccccc1; 3.931
carbamoyl: NC(=O)CCCCCc1ccccc1; [CH2]CCC(N)=O + [CH2]Cc1ccccc1; 3.957
acetoxy: CC(=O)OCCCCCc1ccccc1; [CH2]CCOC(C)=O + [CH2]Cc1ccccc1; 3.959

tert-butyl: CC(=O)Oc1ccc2ccc(C(C)(C)C)nc2c1; CC(=O)Oc1ccc2c[c]c(C(C)(C)C)nc2c1 + [H]; 4.848
vinyl: C=Cc1ccc2ccc(OC(C)=O)cc2n1; C=Cc1[c]cc2ccc(OC(C)=O)cc2n1 + [H]; 4.869
isopropyl: CC(=O)Oc1ccc2ccc(C(C)C)nc2c1; CC(=O)Oc1ccc2c[c]c(C(C)C)nc2c1 + [H]; 4.889
methyl: CC(=O)Oc1ccc2ccc(C)nc2c1; CC(=O)Oc1ccc2c[c]c(C)nc2c1 + [H]; 4.893
ethyl: CCc1ccc2ccc(OC(C)=O)cc2n1; CCc1[c]cc2ccc(OC(C)=O)cc2n1 + [H]; 4.895
amino: CC(=O)Oc1ccc2ccc(N)nc2c1; CC(=O)Oc1ccc2c[c]c(N)nc2c1 + [H]; 4.895
aminomethyl: CC(=O)Oc1ccc2ccc(CN)nc2c1; CC(=O)Oc1ccc2c[c]c(CN)nc2c1 + [H]; 4.898
cyclopropyl: CC(=O)Oc1ccc2ccc(C3CC3)nc2c1; CC(=O)Oc1ccc2c[c]c(C3CC3)nc2c1 + [H]; 4.905
H: CC(=O)Oc1ccc2cccnc2c1; CC(=O)Oc1ccc2c[c]cnc2c1 + [H]; 4.923
hydroxymethyl: CC(=O)Oc1ccc2ccc(CO)nc2c1; CC(=O)Oc1ccc2c[c]c(CO)nc2c1 + [H]; 4.927
methylthio: CSc1ccc2ccc(OC(C)=O)cc2n1; CSc1[c]cc2ccc(OC(C)=O)cc2n1 + [H]; 4.933
acetamido: CC(=O)Nc1ccc2ccc(OC(C)=O)cc2n1; CC(=O)Nc1[c]cc2ccc(OC(C)=O)cc2n1 + [H]; 4.947
ethynyl: C#Cc1ccc2ccc(OC(C)=O)cc2n1; C#Cc1[c]cc2ccc(OC(C)=O)cc2n1 + [H]; 4.950
trifluoromethyl: CC(=O)Oc1ccc2ccc(C(F)(F)F)nc2c1; CC(=O)Oc1ccc2c[c]c(C(F)(F)F)nc2c1 + [H]; 4.970
methoxy: COc1ccc2ccc(OC(C)=O)cc2n1; COc1[c]cc2ccc(OC(C)=O)cc2n1 + [H]; 4.976
cyano: CC(=O)Oc1ccc2ccc(C#N)nc2c1; CC(=O)Oc1ccc2c[c]c(C#N)nc2c1 + [H]; 4.984
hydroxy: CC(=O)Oc1ccc2ccc(O)nc2c1; CC(=O)Oc1ccc2c[c]c(O)nc2c1 + [H]; 4.984
methoxycarbonyl: COC(=O)c1ccc2ccc(OC(C)=O)cc2n1; COC(=O)c1[c]cc2ccc(OC(C)=O)cc2n1 + [H]; 4.994
formyl: CC(=O)Oc1ccc2ccc(C=O)nc2c1; CC(=O)Oc1ccc2c[c]c(C=O)nc2c1 + [H]; 5.007
carboxy: CC(=O)Oc1ccc2ccc(C(=O)O)nc2c1; CC(=O)Oc1ccc2c[c]c(C(=O)O)nc2c1 + [H]; 5.037

Hydrolysis of the C(=O)-N bond with O

substituent: molecule; product; reaction enthalpy (eV)
hydroxy: O=CN(CO)CF; O=CO + OCNCF; 0.128
vinyl: C=CCN(C=O)CF; C=CCNCF + O=CO; 0.220
H: CN(C=O)CF; CNCF + O=CO; 0.221
phenyl: O=CN(CF)Cc1ccccc1; FCNCc1ccccc1 + O=CO; 0.242
4-methylphenyl: Cc1ccc(CN(C=O)CF)cc1; Cc1ccc(CNCF)cc1 + O=CO; 0.245
trimethylsilyl: C[Si](C)(C)CN(C=O)CF; C[Si](C)(C)CNCF + O=CO; 0.267